**Calculated bond lengths and angles (gas phase, atoms numbered as in the SMILES, hydrogens last)**

**CO[C@@H]1CO[C@@H]2CC[C@@H](O)[C@H]2C1**

bond: length (Å)
C1-O2: 1.408
O2-C3: 1.417
C3-C4: 1.530
C4-O5: 1.416
O5-C6: 1.413
C6-C7: 1.517
C7-C8: 1.550
C8-C9: 1.547
C9-O10: 1.427
C9-C11: 1.516
C11-C12: 1.515
C12-C3: 1.526
C11-C6: 1.521
C1-H13: 1.095
C1-H14: 1.092
C1-H15: 1.086
C3-H16: 1.099
C4-H17: 1.088
C4-H18: 1.099
C6-H19: 1.099
C7-H20: 1.087
C7-H21: 1.090
C8-H22: 1.090
C8-H23: 1.089
C9-H24: 1.093
O10-H25: 0.959
C11-H26: 1.094
C12-H27: 1.090
C12-H28: 1.091

angle: value (degrees)
C1-O2-C3: 114.0
O2-C3-C4: 112.9
O2-C3-C12: 106.3
C4-C3-C12: 110.9
C3-C4-O5: 113.5
C4-O5-C6: 109.2
O5-C6-C7: 113.7
O5-C6-C11: 111.7
C7-C6-C11: 103.4
C6-C7-C8: 103.6
C7-C8-C9: 106.6
C8-C9-O10: 112.0
C8-C9-C11: 102.8
O10-C9-C11: 107.6

**CO[C@@H]1CO[C@@H]2CC[C@H](O)[C@@H]2C1**

bond: length (Å)
C1-O2: 1.416
O2-C3: 1.425
C3-C4: 1.514
C4-O5: 1.410
O5-C6: 1.422
C6-C7: 1.517
C7-C8: 1.528
C8-C9: 1.540
C9-O10: 1.411
C9-C11: 1.562
C11-C12: 1.530
C12-C3: 1.530
C11-C6: 1.531
C1-H13: 1.092
C1-H14: 1.086
C1-H15: 1.093
C3-H16: 1.097
C4-H17: 1.098
C4-H18: 1.088
C6-H19: 1.097
C7-H20: 1.088
C7-H21: 1.092
C8-H22: 1.089
C8-H23: 1.088
C9-H24: 1.090
O10-H25: 0.968
C11-H26: 1.093
C12-H27: 1.090
C12-H28: 1.093

angle: value (degrees)
C1-O2-C3: 112.7
O2-C3-C4: 107.0
O2-C3-C12: 113.6
C4-C3-C12: 110.2
C3-C4-O5: 111.6
C4-O5-C6: 111.9
O5-C6-C7: 106.8
O5-C6-C11: 111.3
C7-C6-C11: 103.5
C6-C7-C8: 102.8
C7-C8-C9: 105.2
C8-C9-O10: 113.3
C8-C9-C11: 105.3
O10-C9-C11: 115.0

**CO[C@@H]1CO[C@H]2CC[C@@H](O)[C@@H]2C1**

bond: length (Å)
C1-O2: 1.410
O2-C3: 1.414
C3-C4: 1.527
C4-O5: 1.419
O5-C6: 1.409
C6-C7: 1.517
C7-C8: 1.549
C8-C9: 1.551
C9-O10: 1.419
C9-C11: 1.514
C11-C12: 1.515
C12-C3: 1.528
C11-C6: 1.517
C1-H13: 1.092
C1-H14: 1.094
C1-H15: 1.086
C3-H16: 1.098
C4-H17: 1.087
C4-H18: 1.097
C6-H19: 1.102
C7-H20: 1.090
C7-H21: 1.087
C8-H22: 1.089
C8-H23: 1.089
C9-H24: 1.096
O10-H25: 0.959
C11-H26: 1.096
C12-H27: 1.090
C12-H28: 1.095

angle: value (degrees)
C1-O2-C3: 113.3
O2-C3-C4: 105.1
O2-C3-C12: 113.2
C4-C3-C12: 111.2
C3-C4-O5: 112.9
C4-O5-C6: 109.6
O5-C6-C7: 114.2
O5-C6-C11: 111.9
C7-C6-C11: 103.3
C6-C7-C8: 103.0
C7-C8-C9: 106.4
C8-C9-O10: 114.3
C8-C9-C11: 103.7
O10-C9-C11: 109.6

**CCc1nnn(CC2CCCCC2)n1**

bond: length (Å)
C1-C2: 1.527
C2-C3: 1.486
C3:N4: 1.352
N4:N5: 1.313
N5:N6: 1.318
N6-C7: 1.450
C7-C8: 1.522
C8-C9: 1.526
C9-C10: 1.525
C10-C11: 1.525
C11-C12: 1.525
C12-C13: 1.525
N6:N14: 1.325
N14:C3: 1.330
C13-C8: 1.526
C1-H15: 1.089
C1-H16: 1.088
C1-H17: 1.088
C2-H18: 1.089
C2-H19: 1.088
C7-H20: 1.089
C7-H21: 1.089
C8-H22: 1.095
C9-H23: 1.092
C9-H24: 1.095
C10-H25: 1.094
C10-H26: 1.091
C11-H27: 1.091
C11-H28: 1.094
C12-H29: 1.094
C12-H30: 1.091
C13-H31: 1.092
C13-H32: 1.096

angle: value (degrees)
C1-C2-C3: 111.8
C2-C3-N4: 123.7
C2-C3-N14: 124.3
N4-C3-N14: 112.0
C3-N4-N5: 106.2
N4-N5-N6: 106.2
N5-N6-C7: 122.9
N5-N6-N14: 114.0
C7-N6-N14: 123.0
N6-C7-C8: 111.9
C7-C8-C9: 109.5
C7-C8-C13: 111.8
C9-C8-C13: 110.8
C8-C9-C10: 111.3

**CCc1c(B(O)O)c(F)c2cnccc2c1CN**

bond: length (Å)
C1-C2: 1.527
C2-C3: 1.513
C3:C4: 1.443
C4-B5: 1.581
B5-O6: 1.361
B5-O7: 1.363
C4:C8: 1.369
C8-F9: 1.358
C8:C10: 1.406
C10:C11: 1.417
C11:N12: 1.312
N12:C13: 1.359
C13:C14: 1.371
C14:C15: 1.415
C15:C16: 1.428
C16-C17: 1.508
C17-N18: 1.469
C16:C3: 1.385
C15:C10: 1.409
C1-H19: 1.089
C1-H20: 1.090
C1-H21: 1.088
C2-H22: 1.085
C2-H23: 1.089
O6-H24: 0.957
O7-H25: 0.960
C11-H26: 1.082
C13-H27: 1.081
C14-H28: 1.078
C17-H29: 1.089
C17-H30: 1.092
N18-H31: 1.012
N18-H32: 1.012

angle: value (degrees)
C1-C2-C3: 113.0
C2-C3-C4: 118.7
C2-C3-C16: 120.3
C4-C3-C16: 120.9
C3-C4-B5: 124.6
C3-C4-C8: 116.5
B5-C4-C8: 118.8
C4-B5-O6: 123.7
C4-B5-O7: 119.6
O6-B5-O7: 116.7
C4-C8-F9: 119.6
C4-C8-C10: 125.0
F9-C8-C10: 115.3
C8-C10-C11: 123.0

**C[C@@H]1CN(C)CC[C@@H]2C[C@H](O)SC[C@@H]21**

bond: length (Å)
C1-C2: 1.527
C2-C3: 1.531
C3-N4: 1.458
N4-C5: 1.450
N4-C6: 1.455
C6-C7: 1.522
C7-C8: 1.536
C8-C9: 1.534
C9-C10: 1.519
C10-O11: 1.416
C10-S12: 1.808
S12-C13: 1.811
C13-C14: 1.527
C14-C2: 1.540
C14-C8: 1.542
C1-H15: 1.091
C1-H16: 1.091
C1-H17: 1.090
C2-H18: 1.094
C3-H19: 1.101
C3-H20: 1.092
C5-H21: 1.090
C5-H22: 1.101
C5-H23: 1.089
C6-H24: 1.093
C6-H25: 1.104
C7-H26: 1.089
C7-H27: 1.090
C8-H28: 1.094
C9-H29: 1.093
C9-H30: 1.092
C10-H31: 1.094
O11-H32: 0.960
C13-H33: 1.088
C13-H34: 1.089
C14-H35: 1.096

angle: value (degrees)
C1-C2-C3: 110.0
C1-C2-C14: 112.1
C3-C2-C14: 116.0
C2-C3-N4: 111.8
C3-N4-C5: 112.5
C3-N4-C6: 114.4
C5-N4-C6: 109.6
N4-C6-C7: 114.5
C6-C7-C8: 115.1
C7-C8-C9: 112.1
C7-C8-C14: 113.5
C9-C8-C14: 110.3
C8-C9-C10: 116.1
C9-C10-O11: 108.5